**Proton affinities (calculated, gas phase, 298.15 K, machine-learned potential, ±0.5 kcal/mol)**

C=CC(=O)OCCl

ion formed        atom  proton affinity (kcal/mol)
C=CC(=[OH+])OCCl  O     191.7

C=CC(=O)OCF

ion formed       atom  proton affinity (kcal/mol)
C=CC(=[OH+])OCF  O     190.8

C=CC(=O)OCO

ion formed       atom  proton affinity (kcal/mol)
C=CC(=[OH+])OCO  O     198.0
C=CC(=O)[OH+]CO  O     177.4

C=CC(=O)OCOC

ion formed        atom  proton affinity (kcal/mol)
C=CC(=[OH+])OCOC  O     204.3

C=CC(=O)OCOC(C)=O

ion formed             atom  proton affinity (kcal/mol)
C=CC(=[OH+])OCOC(C)=O  O     207.0
C=CC(=O)OCOC(C)=[OH+]  O     206.0

C=CC(=O)OCOc1ccccc1

ion formed               atom  proton affinity (kcal/mol)
C=CC(=[OH+])OCOc1ccccc1  O     203.7
C=CC(=O)OC[OH+]c1ccccc1  O     196.1
C=CC(=O)[OH+]COc1ccccc1  O     182.3

C=CC(=O)OCS(C)(=O)=O

ion formed                atom  proton affinity (kcal/mol)
C=CC(=[OH+])OCS(C)(=O)=O  O     198.9
C=CC(=O)OCS(C)(=O)=[OH+]  O     197.7
C=CC(=O)[OH+]CS(C)(=O)=O  O     178.6

C=CC(=O)OCSC

ion formed        atom  proton affinity (kcal/mol)
C=CC(=[OH+])OCSC  O     203.3
C=CC(=O)OC[SH+]C  S     197.3
C=CC(=O)[OH+]CSC  O     182.8

C=CC(=O)OCc1ccc(C#N)cc1

ion formed                   atom  proton affinity (kcal/mol)
C=CC(=O)OCc1ccc(C#[NH+])cc1  N     196.4
C=CC(=[OH+])OCc1ccc(C#N)cc1  O     195.8
C=CC(=O)[OH+]Cc1ccc(C#N)cc1  O     177.6

C=CC(=O)OCc1ccc(N)cc1

ion formed                  atom  proton affinity (kcal/mol)
C=CC(=O)OCc1ccc([NH3+])cc1  N     210.8
C=CC(=[OH+])OCc1ccc(N)cc1   O     209.8

C=CC(=O)OCc1ccc([N+](=O)[O-])cc1

ion formed                            atom  proton affinity (kcal/mol)
C=CC(=[OH+])OCc1ccc([N+](=O)[O-])cc1  O     195.4
C=CC(=O)[OH+]Cc1ccc([N+](=O)[O-])cc1  O     177.1

C=CC(=O)OCc1ccco1

ion formed             atom  proton affinity (kcal/mol)
C=CC(=[OH+])OCc1ccco1  O     205.2
C=CC(=O)[OH+]Cc1ccco1  O     183.6